## Enthalpies of isomers (computed, isolated molecules, 298.15 K)

### C6H12N2O (±0.8 kJ/mol)

isomer,ΔH relative to the lowest isomer listed (kJ/mol)
N[C@H]1CC[C@@H]1C/C=N\O,0.0
N[C@H]1CC[C@@H]1C/C=N/O,0.5
N[C@H]1CC[C@H]1C/C=N/O,3.8
N[C@H]1CC[C@H]1C/C=N\O,4.1

### C8H16ClNO4S (±1 kJ/mol)

isomer,ΔH relative to the lowest isomer listed (kJ/mol)
CCN1[C@H](OC)[C@@](Cl)(S(C)(=O)=O)C[C@H]1O,0.0
CCN1[C@H](O)C[C@](Cl)(S(C)(=O)=O)[C@@H]1OC,9.0
CCN1[C@H](O)C[C@@](Cl)(S(C)(=O)=O)[C@@H]1OC,10.2
CCN1[C@H](OC)[C@](Cl)(S(C)(=O)=O)C[C@H]1O,11.4

### C7H12N3P (±2 kJ/mol)

isomer,ΔH relative to the lowest isomer listed (kJ/mol)
CP(C)c1ccnc(CN)n1,0.0
CP(C)c1cccc(NN)n1,59.0
CP(C)n1ncc2c1NCC2,62.3
CP(C)N(N)c1cccnc1,75.0
CNc1ccc(P(C)C)nn1,85.1